## Calculated geometry (gas phase, Å, at the energy minimum)

### C[S@](=O)C(=O)CC(=O)Oc1ccccc1, C10H10O4S

25
C[S@](=O)C(=O)CC(=O)Oc1ccccc1
H 2.522 1.762 1.601
O -0.592 -1.662 -1.780
H 1.221 0.245 -2.736
H 0.002 -2.211 3.129
C 1.977 0.900 1.955
C 0.464 0.951 -2.399
C -0.850 0.676 -3.088
C 0.587 -1.022 1.448
H 0.075 -1.614 0.702
C 1.300 0.098 1.056
C -3.000 -0.521 -2.029
S -1.470 -1.053 -2.813
C 0.272 0.819 -0.907
C 1.938 0.565 3.306
H -3.584 -1.420 -1.849
H 1.198 -0.808 4.777
O 1.398 0.398 -0.308
C 1.226 -0.552 3.728
O -0.751 1.099 -0.344
O -1.450 1.420 -3.806
H -2.752 -0.012 -1.101
C 0.553 -1.342 2.800
H 2.463 1.178 4.023
H 0.767 1.967 -2.641
H -3.516 0.138 -2.724

Rotational constants (GHz): 1.285, 0.302, 0.271

### C[S@](=O)C(=O)CC(=O)S(C)(=O)=O, C5H8O5S2

20
C[S@](=O)C(=O)CC(=O)S(C)(=O)=O
O -0.357 -2.277 -1.379
C -1.542 0.030 1.135
O 0.060 1.343 -0.703
H 0.722 1.763 1.442
H 2.239 -0.419 -0.830
S -0.000 -0.411 2.060
H -0.321 1.763 2.906
C 0.504 1.277 2.388
S 0.186 0.292 -1.681
C -0.644 -1.189 -0.976
H -2.207 -1.807 0.290
H 2.377 0.622 -2.296
H 1.378 1.219 3.030
H 1.893 -1.093 -2.462
H -2.573 -0.348 -0.656
O -0.373 0.481 -2.987
O 0.910 -1.015 1.042
O -2.305 0.838 1.572
C -1.808 -0.856 -0.068
C 1.862 -0.213 -1.827

Rotational constants (GHz): 1.175, 0.594, 0.577